# Isomers (computed, gas phase, 298.15 K, machine-learned potential, ±1.2 kJ/mol)

## C9H10F2N2

isomer,enthalpy above the lowest of these (kJ/mol)
FC(F)c1nccc(C2CCC2)n1,0
Nc1ccc(N2C[C@H]2C(F)F)cc1,28

## C14H29N3OS

isomer,enthalpy above the lowest of these (kJ/mol)
CC(=O)N[C@H](N)[C@](C)(CN)[C@@H]1CCSC[C@H]1C(C)C,0
CC(=O)N[C@H](N)[C@](C)(CN)[C@H]1CCSC[C@H]1C(C)C,11
CC(=O)N[C@H](N)[C@@](C)(CN)[C@H]1CCSC[C@H]1C(C)C,19

## C10H15F3N2O4

isomer,enthalpy above the lowest of these (kJ/mol)
CO/C(=N/O)[C@]1(C(F)(F)F)C[C@H](O)C[C@@H]1CNC=O,0
CO/C(=N\O)[C@]1(C(F)(F)F)C[C@H](O)C[C@@H]1CNC=O,2
CO/C(=N/O)[C@]1(C(F)(F)F)C[C@@H](O)C[C@H]1CNC=O,7
CO/C(=N/O)[C@]1(C(F)(F)F)C[C@H](O)C[C@H]1CNC=O,11